# Conformers (calculated, gas phase, atoms numbered as in the SMILES, hydrogens last, machine-learned potential, ±0.4 kJ/mol)

## CN1CCC[C@@](C(N)=O)(C(=O)OCCl)[C@]1(/C=N/O)C(=O)NC(=O)O

conformer: shape | energy above the lowest (kJ/mol)
1: C5-C6-C7-N8 -110°; C6-C7-N8-H34 -175°; C5-C6-C10-O11 -153°; C6-C10-O12-C13 171°; C10-O12-C13-Cl14 -80°; C1 on N2 equatorial; C7 on C6 axial; C10 on C6 equatorial; C16 on C15 axial; C19 on C15 equatorial; hydrogen bond N8-H···O20 2.00 Å | 0.0
2: C5-C6-C7-N8 155°; C6-C7-N8-H34 173°; C5-C6-C10-O11 159°; C6-C10-O12-C13 -175°; C10-O12-C13-Cl14 -178°; C1 on N2 equatorial; C7 on C6 equatorial; C10 on C6 axial; C16 on C15 equatorial; C19 on C15 axial; hydrogen bond N8-H···O11 2.30 Å; hydrogen bond N21-H···N17 1.88 Å | 2.9
3: C5-C6-C7-N8 116°; C6-C7-N8-H34 176°; C5-C6-C10-O11 11°; C6-C10-O12-C13 -170°; C10-O12-C13-Cl14 179°; hydrogen bond O24-H···O20 1.72 Å | 4.5
4: C5-C6-C7-N8 -148°; C6-C7-N8-H34 -24°; C5-C6-C10-O11 27°; C6-C10-O12-C13 -179°; C10-O12-C13-Cl14 180°; C1 on N2 equatorial; C7 on C6 equatorial; C10 on C6 axial; C16 on C15 equatorial; C19 on C15 axial; hydrogen bond N8-H···N17 2.11 Å; hydrogen bond N21-H···N17 1.99 Å | 11.5
5: C5-C6-C7-N8 168°; C6-C7-N8-H34 -8°; C5-C6-C10-O11 81°; C6-C10-O12-C13 167°; C10-O12-C13-Cl14 -83°; C1 on N2 equatorial; C7 on C6 equatorial; C10 on C6 axial; C16 on C15 equatorial; C19 on C15 axial; hydrogen bond N8-H···N17 2.06 Å; hydrogen bond N21-H···O9 1.92 Å | 22.8

## CN1CCC[C@@](C(N)=O)(C(=O)OCCl)[C@]1(/C=N\O)C(=O)NC(=O)O

1: C5-C6-C7-N8 49°; C6-C7-N8-H34 27°; C5-C6-C10-O11 47°; C6-C10-O12-C13 179°; C10-O12-C13-Cl14 84°; C1 on N2 equatorial; C7 on C6 axial; C10 on C6 equatorial; C16 on C15 axial; C19 on C15 equatorial; hydrogen bond O24-H···O20 1.70 Å | 0.0
2: C5-C6-C7-N8 -1°; C6-C7-N8-H34 -2°; C5-C6-C10-O11 128°; C6-C10-O12-C13 -177°; C10-O12-C13-Cl14 -173°; C1 on N2 equatorial; C7 on C6 equatorial; C10 on C6 axial; C16 on C15 equatorial; C19 on C15 axial | 21.0
3: C5-C6-C7-N8 43°; C6-C7-N8-H34 167°; C5-C6-C10-O11 46°; C6-C10-O12-C13 -174°; C10-O12-C13-Cl14 -88°; hydrogen bond N21-H···N2 2.12 Å | 24.0
4: C5-C6-C7-N8 176°; C6-C7-N8-H34 -171°; C5-C6-C10-O11 -114°; C6-C10-O12-C13 173°; C10-O12-C13-Cl14 178°; hydrogen bond N21-H···N2 2.08 Å | 25.4
5: C5-C6-C7-N8 -178°; C6-C7-N8-H34 -28°; C5-C6-C10-O11 52°; C6-C10-O12-C13 -175°; C10-O12-C13-Cl14 178°; hydrogen bond N8-H···O20 2.29 Å; hydrogen bond N21-H···N2 2.05 Å | 26.2

## N#CN1CCN(C(N)=O)CC1

1: C5-N6-C7-N8 174°; N6-C7-N8-H16 35° | 0.0
2: C5-N6-C7-N8 -30°; N6-C7-N8-H16 -35° | 0.0
3: C5-N6-C7-N8 -28°; N6-C7-N8-H16 -167° | 1.4
4: C5-N6-C7-N8 -172°; N6-C7-N8-H16 -34° | 3.0
5: C5-N6-C7-N8 -7°; N6-C7-N8-H16 -169° | 17.3

## CSc1cccc(C(=O)N(C)c2ccccc2)n1

1: C1-S2-C3-C4 -174°; C6-C7-C8-O9 -36°; C7-C8-N10-C11 171°; C8-N10-C12-C13 137° | 0.0
2: C1-S2-C3-C4 -179°; C6-C7-C8-O9 111°; C7-C8-N10-C11 172°; C8-N10-C12-C13 -50° | 11.5
3: C1-S2-C3-C4 177°; C6-C7-C8-O9 -114°; C7-C8-N10-C11 -172°; C8-N10-C12-C13 50° | 11.6

## O[C@@H](c1ccc2c(F)cccc2n1)[C@@H]1N[C@@H](OC(F)F)NC[C@H]1F

1: H25-O1-C2-C3 -4°; O1-C2-C3-C4 -173°; O1-C2-C14-N15 59°; N15-C16-O17-C18 -174°; C16-O17-C18-F19 -173°; C2 on C14 equatorial; O17 on C16 axial; F24 on C23 equatorial; hydrogen bond O1-H···N13 1.93 Å | 0.0
2: H25-O1-C2-C3 -91°; O1-C2-C3-C4 -75°; O1-C2-C14-N15 -57°; N15-C16-O17-C18 -59°; C16-O17-C18-F19 -142°; C2 on C14 equatorial; O17 on C16 axial; F24 on C23 equatorial; hydrogen bond O1-H···N15 2.27 Å; hydrogen bond N15-H···N13 2.13 Å | 2.0
3: H25-O1-C2-C3 -5°; O1-C2-C3-C4 -172°; O1-C2-C14-N15 58°; N15-C16-O17-C18 -67°; C16-O17-C18-F19 -77°; hydrogen bond O1-H···N13 1.94 Å | 3.9
4: H25-O1-C2-C3 -21°; O1-C2-C3-C4 -155°; O1-C2-C14-N15 178°; N15-C16-O17-C18 -61°; C16-O17-C18-F19 -65°; C2 on C14 axial; O17 on C16 equatorial; F24 on C23 axial; hydrogen bond O1-H···N13 2.00 Å | 6.1
5: H25-O1-C2-C3 -91°; O1-C2-C3-C4 -102°; O1-C2-C14-N15 -52°; N15-C16-O17-C18 -172°; C16-O17-C18-F19 -173°; C2 on C14 equatorial; O17 on C16 axial; F24 on C23 equatorial; hydrogen bond O1-H···N15 2.18 Å; hydrogen bond N15-H···N13 2.13 Å | 10.0

## O[C@@H](c1ccc2c(F)cccc2n1)[C@H]1N[C@@H](OC(F)F)NC[C@@H]1F

1: H25-O1-C2-C3 0°; O1-C2-C3-C4 -176°; O1-C2-C14-N15 -60°; N15-C16-O17-C18 -135°; C16-O17-C18-F19 62°; C2 on C14 equatorial; O17 on C16 equatorial; F24 on C23 equatorial; hydrogen bond O1-H···N13 1.93 Å | 0.0
2: H25-O1-C2-C3 2°; O1-C2-C3-C4 -178°; O1-C2-C14-N15 -60°; N15-C16-O17-C18 -166°; C16-O17-C18-F19 -170°; C2 on C14 equatorial; O17 on C16 equatorial; F24 on C23 equatorial; hydrogen bond O1-H···N13 1.92 Å | 1.3
3: H25-O1-C2-C3 -85°; O1-C2-C3-C4 -100°; O1-C2-C14-N15 -49°; N15-C16-O17-C18 -167°; C16-O17-C18-F19 -169°; C2 on C14 equatorial; O17 on C16 equatorial; F24 on C23 equatorial; hydrogen bond O1-H···N15 2.19 Å; hydrogen bond N15-H···N13 2.13 Å | 4.4
4: H25-O1-C2-C3 71°; O1-C2-C3-C4 22°; O1-C2-C14-N15 -57°; N15-C16-O17-C18 -113°; C16-O17-C18-F19 57°; C2 on C14 equatorial; O17 on C16 equatorial; F24 on C23 equatorial | 13.7
5: H25-O1-C2-C3 -52°; O1-C2-C3-C4 -28°; O1-C2-C14-N15 -52°; N15-C16-O17-C18 -74°; C16-O17-C18-F19 -76°; C2 on C14 equatorial; O17 on C16 equatorial; F24 on C23 equatorial | 16.7